Reaction enthalpies from bond strengths (calculated, isolated molecules, 298.15 K, bond dissociation enthalpies in kJ/mol, ±2 kJ/mol):

CCCC(Cl)C(=O)OC + chloromethane, CCl -> CCC(C)C(Cl)C(=O)OC + hydrogen chloride, Cl
Broken: C-H in CCCC(Cl)C(=O)OC 410.6, C-Cl in chloromethane, CCl 349.7
Formed: C-C in CCC(C)C(Cl)C(=O)OC 363.8, H-Cl in hydrogen chloride, Cl 431.1
ΔH = 760.3 - 794.9 = -34.6 kJ/mol